## Enthalpies of isomers, calculated (gas phase, 298.15 K)

### C15H21FO3S2 (±0.013 eV)

{"isomer": "CCC#C[C@@]1(C(=O)[C@@H]2O[C@]2(F)SCOCC)C[C@@H](C)CS1", "enthalpy_above_the_lowest_of_these_ev": 0.000}
{"isomer": "CCC#C[C@@]1(C(=O)[C@H]2O[C@@]2(F)SCOCC)C[C@@H](C)CS1", "enthalpy_above_the_lowest_of_these_ev": 0.039}
{"isomer": "CCC#C[C@@]1(C(=O)[C@H]2O[C@@]2(F)SCOCC)C[C@H](C)CS1", "enthalpy_above_the_lowest_of_these_ev": 0.055}
{"isomer": "CCC#C[C@@]1(C(=O)[C@@H]2O[C@@]2(F)SCOCC)C[C@H](C)CS1", "enthalpy_above_the_lowest_of_these_ev": 0.079}

### C8H7F2NO (±0.01 eV)

{"isomer": "O/N=C/C(F)(F)c1ccccc1", "enthalpy_above_the_lowest_of_these_ev": 0.000}
{"isomer": "O/N=C\\C(F)(F)c1ccccc1", "enthalpy_above_the_lowest_of_these_ev": 0.114}

### C5H8F4O2 (±0.02 eV)

{"isomer": "OCC[C@@H](F)COC(F)(F)F", "enthalpy_above_the_lowest_of_these_ev": 0.000}
{"isomer": "COCC[C@@H](F)OC(F)(F)F", "enthalpy_above_the_lowest_of_these_ev": 0.177}
{"isomer": "COC[C@@H](F)COC(F)(F)F", "enthalpy_above_the_lowest_of_these_ev": 0.486}
{"isomer": "FCCOCOCC(F)(F)F", "enthalpy_above_the_lowest_of_these_ev": 0.723}
{"isomer": "COC(CF)(OC)C(F)(F)F", "enthalpy_above_the_lowest_of_these_ev": 0.886}

### C13H16O2S (±0.011 eV)

{"isomer": "C=C[C@@H](COC)S/C=C/Oc1ccccc1", "enthalpy_above_the_lowest_of_these_ev": 0.000}
{"isomer": "C=C[C@@H](COC)S/C=C\\Oc1ccccc1", "enthalpy_above_the_lowest_of_these_ev": 0.055}

### C10H12O2 (±0.02 eV)

{"isomer": "CC1(c2ccccc2)OCCO1", "enthalpy_above_the_lowest_of_these_ev": 0.000}
{"isomer": "C#CC[C@@H]1COC(=O)[C@H]1C(=C)C", "enthalpy_above_the_lowest_of_these_ev": 1.494}
{"isomer": "CC#C[C@@H]1C(=O)OC[C@H]1C1CC1", "enthalpy_above_the_lowest_of_these_ev": 1.825}

### C7H13ClOS (±0.009 eV)

{"isomer": "C[S@@](=O)[C@@H](Cl)CC1CCC1", "enthalpy_above_the_lowest_of_these_ev": 0.000}
{"isomer": "C[S@@](=O)[C@H](Cl)CC1CCC1", "enthalpy_above_the_lowest_of_these_ev": 0.052}

### C6H10N4O (±0.02 eV)

{"isomer": "NNc1ccnc(CCO)n1", "enthalpy_above_the_lowest_of_these_ev": 0.000}
{"isomer": "CN(C)C(=O)c1cnn(C)n1", "enthalpy_above_the_lowest_of_these_ev": 0.146}
{"isomer": "CN(CCO)c1nccnn1", "enthalpy_above_the_lowest_of_these_ev": 0.774}
{"isomer": "CNc1cnncc1NOC", "enthalpy_above_the_lowest_of_these_ev": 2.497}

### C7H13N3O3 (±0.01 eV)

{"isomer": "CO[C@@H]1CN[C@@H](C(=O)C/C=N\\O)N1", "enthalpy_above_the_lowest_of_these_ev": 0.000}
{"isomer": "CO[C@@H]1CN[C@@H](C(=O)C/C=N/O)N1", "enthalpy_above_the_lowest_of_these_ev": 0.025}
{"isomer": "CO[C@@H]1CN[C@H](C(=O)C/C=N/O)N1", "enthalpy_above_the_lowest_of_these_ev": 0.098}
{"isomer": "CO[C@@H]1CN[C@H](C(=O)C/C=N\\O)N1", "enthalpy_above_the_lowest_of_these_ev": 0.151}